Reaction enthalpies from bond strengths (computed, isolated molecules, 298.15 K, bond dissociation enthalpies in kJ/mol, machine-learned potential, ±2 kJ/mol)

C=Cc1c(S)cccc1Br + O (water) → C=CO (vinyl alcohol) + Sc1cccc(Br)c1; broken C-C in C=Cc1c(S)cccc1Br 478.2, O-H in O (water) 496.4; formed C-O in C=CO (vinyl alcohol) 458.8, C-H in Sc1cccc(Br)c1 477.5; ΔH 974.6 - 936.3 = 38.3 kJ/mol

NC1CCCC(S)N1 + Br (hydrogen bromide) → NC1CCCC(Br)N1 + S (hydrogen sulfide); broken C-S in NC1CCCC(S)N1 289.2, Br-H in Br (hydrogen bromide) 364.7; formed C-Br in NC1CCCC(Br)N1 293.6, S-H in S (hydrogen sulfide) 380.5; ΔH 653.9 - 674.1 = -20.2 kJ/mol

CC(C)(C)CS(=O)(=O)c1nc[nH]n1 + [H][H] (hydrogen) → CC(C)CS(=O)(=O)c1nc[nH]n1 + C (methane); broken C-C in CC(C)(C)CS(=O)(=O)c1nc[nH]n1 351.0, H-H in [H][H] (hydrogen) 435.4; formed C-H in CC(C)CS(=O)(=O)c1nc[nH]n1 394.6, C-H in C (methane) 438.0; ΔH 786.4 - 832.6 = -46.2 kJ/mol

CCCSCCl + S (hydrogen sulfide) → CC(S)CSCCl + [H][H] (hydrogen); broken C-H in CCCSCCl 406.0, S-H in S (hydrogen sulfide) 380.5; formed C-S in CC(S)CSCCl 301.0, H-H in [H][H] (hydrogen) 435.4; ΔH 786.5 - 736.4 = 50.1 kJ/mol